## Computed proton affinities (isolated molecules, 298.15 K, ±0.5 kcal/mol)

### NC(O)C(=O)NCC=O

| ion formed | atom | proton affinity (kcal/mol) |
| --- | --- | --- |
| [NH3+]C(O)C(=O)NCC=O | N | 215.2 |
| NC(O)C(=[OH+])NCC=O | O | 210.9 |
| NC([OH2+])C(=O)NCC=O | O | 201.2 |

### NC(O)C(=O)NCCO

| ion formed | atom | proton affinity (kcal/mol) |
| --- | --- | --- |
| [NH3+]C(O)C(=O)NCCO | N | 219.1 |
| NC(O)C(=[OH+])NCCO | O | 217.6 |

### NC(O)C(=O)NCCl

| ion formed | atom | proton affinity (kcal/mol) |
| --- | --- | --- |
| [NH3+]C(O)C(=O)NCCl | N | 207.9 |
| NC(O)C(=[OH+])NCCl | O | 207.6 |